**Electron affinities of radicals (calculated, gas phase, 298.15 K, from a machine-learned potential, ±1.6 kJ/mol)**

radical      anion         electron affinity (kJ/mol)
[CH2]C(N)=O  [CH2-]C(N)=O  148
CC([NH])=O   CC([NH-])=O   264